## Bond strengths, calculated (gas phase, 298.15 K, some bonds left out, from a machine-learned potential, ±2 kJ/mol)

### O=CB(O)O

bond	radicals formed	bond dissociation enthalpy (kJ/mol)
B-O	O=C[B]O + hydroxyl radical, [OH]	629
O-H	[O]B(O)C=O + hydrogen atom, [H]	462
C-B	formyl radical, [CH]=O + O[B]O	379
C-H	O=[C]B(O)O + hydrogen atom, [H]	352

### CN(C)CC(C)(C)S

bond	radicals formed	bond dissociation enthalpy (kJ/mol)
C-H	[CH2]C(C)(S)CN(C)C + hydrogen atom, [H]	422
C-H	CN(C)[CH]C(C)(C)S + hydrogen atom, [H]	390
C-H	[CH2]N(C)CC(C)(C)S + hydrogen atom, [H]	384
S-H	CN(C)CC(C)(C)[S] + hydrogen atom, [H]	372
C-C	C[C](S)CN(C)C + methyl radical, [CH3]	336
C-N	C[N]C + [CH2]C(C)(C)S	326
C-N	methyl radical, [CH3] + C[N]CC(C)(C)S	319
C-C	[CH2]N(C)C + C[C](C)S	311
C-S	C[C](C)CN(C)C + sulfanyl radical, [SH]	302

### CS(=O)CO[SiH2]C1CO1

bond	radicals formed	bond dissociation enthalpy (kJ/mol)
C-H	CS(=O)CO[SiH2]C1[CH]O1 + hydrogen atom, [H]	434
C-H	[CH2]S(=O)CO[SiH2]C1CO1 + hydrogen atom, [H]	430
C-O	[CH2]S(C)=O + [O][SiH2]C1CO1	411
C-H	CS(=O)CO[SiH2][C]1CO1 + hydrogen atom, [H]	402
C-H	CS(=O)[CH]O[SiH2]C1CO1 + hydrogen atom, [H]	397
Si-H	CS(=O)CO[SiH]C1CO1 + hydrogen atom, [H]	390
C-Si	CS(=O)CO[SiH2] + [CH]1CO1	384
C-S	methyl radical, [CH3] + O=[S]CO[SiH2]C1CO1	243
C-S	C[S]=O + [CH2]O[SiH2]C1CO1	224

### C#Cc1ccc(C(=O)O)o1

bond	radicals formed	bond dissociation enthalpy (kJ/mol)
C-C	[C]#C + O=C(O)c1cc[c]o1	611
C-H	[C]#Cc1ccc(C(=O)O)o1 + hydrogen atom, [H]	534
C-H	C#Cc1c[c]c(C(=O)O)o1 + hydrogen atom, [H]	507
C-H	C#Cc1[c]cc(C(=O)O)o1 + hydrogen atom, [H]	506
C-C	C#Cc1cc[c]o1 + O=[C]O	470
O-H	C#Cc1ccc(C([O])=O)o1 + hydrogen atom, [H]	463
C-O	C#Cc1ccc([C]=O)o1 + hydroxyl radical, [OH]	455

### O=[N+]([O-])c1ccccc1Cc1ccccc1

bond	radicals formed	bond dissociation enthalpy (kJ/mol)
C-H	O=[N+]([O-])c1[c]cccc1Cc1ccccc1 + hydrogen atom, [H]	482
C-H	O=[N+]([O-])c1c[c]ccc1Cc1ccccc1 + hydrogen atom, [H]	476
C-H	O=[N+]([O-])c1cc[c]cc1Cc1ccccc1 + hydrogen atom, [H]	474
C-H	O=[N+]([O-])c1ccc[c]c1Cc1ccccc1 + hydrogen atom, [H]	473
C-H	O=[N+]([O-])c1ccccc1Cc1[c]cccc1 + hydrogen atom, [H]	473
C-H	O=[N+]([O-])c1ccccc1Cc1cc[c]cc1 + hydrogen atom, [H]	473
C-H	O=[N+]([O-])c1ccccc1Cc1c[c]ccc1 + hydrogen atom, [H]	471
C-C	[CH2]c1ccccc1[N+](=O)[O-] + phenyl radical, [c]1ccccc1	383
C-C	O=[N+]([O-])c1[c]cccc1 + benzyl radical, [CH2]c1ccccc1	382
C-H	O=[N+]([O-])c1ccccc1[CH]c1ccccc1 + hydrogen atom, [H]	354
C-N	O=[N+][O-] + [c]1ccccc1Cc1ccccc1	299

### O=C=C(O)CF

bond	radicals formed	bond dissociation enthalpy (kJ/mol)
C-F	[CH2]C(O)=C=O + fluorine atom, [F]	378
C-O	O=C=[C]CF + hydroxyl radical, [OH]	372
C-C	O=C=[C]O + [CH2]F	361
C-H	O=C=C(O)[CH]F + hydrogen atom, [H]	339
O-H	[O]C(=C=O)CF + hydrogen atom, [H]	305